## Computed geometry (isolated molecules, Å, at the energy minimum)

42
C13H23ClO4S
H -2.702 0.896 -0.507
H -1.104 -1.069 2.806
H 0.086 -0.662 -0.502
H -1.345 2.704 0.332
H 2.168 0.911 2.032
Cl 1.274 -0.373 4.046
H 1.045 1.865 -2.366
C -0.627 1.247 -1.131
C 0.136 0.358 -0.110
C 2.140 -1.180 1.584
O -1.448 -1.320 -2.913
H 0.350 0.306 -2.840
H 0.975 -2.376 2.921
H -0.657 -1.800 1.279
C 0.120 1.302 -2.468
H -1.348 3.279 -1.338
C 2.398 0.276 1.178
C 3.358 -1.906 2.126
C -2.066 0.742 -1.379
H -4.070 -0.422 -3.238
H 1.732 1.827 -0.105
S -2.281 -0.979 -1.795
H 5.190 -2.108 1.877
H -2.495 1.299 -2.214
H -4.608 -0.664 -1.540
H -0.491 1.806 -3.219
O 4.499 -1.549 1.500
C -0.526 0.333 1.277
H -0.140 1.138 1.908
O -2.202 -1.763 -0.593
C 0.976 -1.353 2.558
C -3.963 -1.020 -2.338
C -0.387 -1.013 1.987
H 0.167 3.158 -0.457
H 3.458 0.409 0.974
H -4.172 -2.066 -2.550
O 3.336 -2.760 2.972
C 1.625 0.741 -0.055
H -1.596 0.516 1.176
C -0.798 2.679 -0.611
H 2.115 0.345 -0.946
H 1.876 -1.754 0.685

Structure: CC(C)(CS(C)(=O)=O)[C@@H]1CC[C@H](Cl)[C@H](C(=O)O)CC1

42
C13H23ClO4S
C 0.209 0.521 -0.973
C -2.045 0.262 -2.156
H -3.753 -0.426 3.017
H -1.519 1.888 0.871
H 1.546 -2.709 -0.991
Cl 3.104 0.096 2.634
C 0.939 1.164 0.215
O -3.093 -1.204 0.375
H -3.033 1.203 2.928
H 2.388 -1.258 -1.481
O -1.208 -0.648 1.886
H -2.241 -0.753 -1.830
H -4.415 0.764 1.863
H -3.009 1.622 -0.043
C -2.026 1.206 0.187
H 2.839 -4.459 1.604
C 2.458 1.002 0.150
H 1.305 -1.475 1.338
H 0.733 0.861 -1.876
C -1.156 2.507 -1.679
C 2.166 -1.489 0.669
H 2.777 0.955 -0.894
C 1.647 -1.644 -0.776
H -0.595 3.171 -1.023
H -2.155 2.928 -1.806
H 4.020 -0.425 0.556
C -1.240 1.072 -1.136
H -1.507 0.233 -3.105
H -0.669 2.502 -2.655
C 0.273 -1.012 -0.996
C 3.000 -2.701 1.009
O 4.189 -2.803 0.848
H 2.953 1.870 0.583
C 2.995 -0.229 0.862
H 0.716 2.232 0.224
H -3.007 0.746 -2.335
S -2.386 -0.241 1.171
H 0.565 0.760 1.157
C -3.518 0.411 2.363
O 2.240 -3.715 1.465
H -0.401 -1.434 -0.252
H -0.087 -1.352 -1.968

Structure: CC(C)(CS(C)(=O)=O)[C@H]1CC[C@@H](Cl)[C@H](C(=O)O)CC1

34
C10H16N2O4S2
O 0.719 -3.360 -3.597
C 0.669 -0.923 -4.534
H -3.485 2.942 0.028
C -0.422 -0.550 2.883
H -0.595 0.044 3.780
O -2.200 0.394 0.163
H 1.636 1.152 3.349
H 0.918 -1.246 -5.542
H -1.391 -0.886 2.518
H 2.290 -0.288 2.560
H -0.382 2.242 2.499
C 0.229 -1.794 0.353
H -2.243 3.806 0.972
H 0.170 -1.420 3.167
H -0.406 -0.931 -4.380
C 0.516 -0.438 0.529
H -0.194 -2.381 1.152
O 2.827 -2.049 -3.628
H 0.265 -3.378 -1.128
S -2.096 1.458 1.124
C 1.001 -1.491 -1.843
H 1.100 0.049 -4.316
C 0.474 -2.347 -0.884
H 0.123 2.155 0.788
O -2.901 1.415 2.312
C 1.723 0.628 2.397
N 1.261 -0.208 -1.644
H 2.271 1.252 1.693
H -1.813 3.042 -0.598
N 1.016 0.319 -0.452
C -2.431 2.979 0.293
C 0.327 0.291 1.852
S 1.408 -2.110 -3.464
C -0.384 1.630 1.597

Structure: CC(C)(CS(C)(=O)=O)c1ccc(S(C)(=O)=O)nn1

35
C11H15N5O2S2
H 2.535 1.723 -0.424
H -0.087 -3.774 -0.497
N -0.366 -0.708 2.680
S 1.428 0.181 -1.786
H -4.559 2.482 1.665
H 0.923 2.292 -0.973
H 1.171 -3.660 -1.731
C 0.510 -3.079 -1.087
C -2.251 4.131 -0.161
C 2.210 -1.218 -0.989
H -2.047 5.045 -0.700
H 1.023 1.119 0.348
C 1.492 1.455 -0.573
H -4.251 4.671 0.455
H 1.792 -3.841 1.174
N -0.737 -0.934 0.526
O 2.273 0.559 -2.880
C 2.334 -3.081 0.614
C -3.648 2.730 1.140
N -1.430 2.082 0.479
O 0.045 -0.135 -2.054
C -3.476 3.919 0.482
C -2.569 1.833 1.107
H 2.916 -2.497 1.323
C 0.463 -1.497 0.830
S -2.764 0.292 1.943
N 0.694 -1.388 2.120
C -1.198 -0.437 1.706
H 2.674 -1.755 -1.817
H -0.150 -2.494 -1.722
H -1.053 -0.704 -0.407
C 1.353 -2.197 -0.161
N -1.267 3.246 -0.161
H 3.008 -0.789 -0.381
H 3.007 -3.574 -0.087

Structure: CC(C)(CS(C)(=O)=O)c1nnc(Sc2cccnn2)[nH]1

32
C9H16F3NO2S
H 1.394 4.326 0.744
H 0.038 4.617 1.694
F 0.626 -2.675 -2.773
C 0.269 -0.584 0.299
H -0.130 1.971 -0.763
H 2.366 -2.238 -0.048
H 2.136 0.142 -0.741
H -1.326 0.129 -1.878
H -0.637 -2.392 -0.584
H -2.253 -1.030 -0.922
S 0.431 2.448 1.426
C 1.281 -0.514 -0.868
H -2.724 0.580 1.565
F 1.670 -4.171 -1.629
H 0.796 -0.312 -1.823
C -0.998 0.272 0.283
N 0.458 4.035 0.984
H -1.258 0.155 2.447
O -0.220 2.361 2.695
H -1.543 2.372 0.220
H 0.150 -2.750 0.968
H -2.728 0.661 -0.952
C -1.821 -0.032 1.536
C 0.175 -2.115 0.087
H -2.125 -1.079 1.521
C -0.638 1.765 0.180
C -1.870 -0.011 -0.944
O 1.753 1.935 1.237
C 1.509 -2.028 -0.684
H 0.807 -0.395 1.229
C 1.643 -2.863 -1.918
F 2.769 -2.580 -2.587

Structure: CC(C)(CS(N)(=O)=O)[C@H]1C[C@@H](C(F)(F)F)C1

26
C8H13NO3S
H 1.144 0.046 2.843
H 0.217 2.002 1.514
H -1.780 -3.269 -1.641
H -0.203 -1.018 2.430
C 0.132 -0.943 -0.284
O -1.526 3.270 -0.062
H -1.597 0.583 -1.952
H 2.074 1.028 -0.619
H 1.366 -0.705 -2.131
H 1.451 -1.500 2.042
H -2.776 1.671 -1.425
C -0.976 -1.847 -0.121
H 2.746 -0.353 0.269
H -1.595 -1.978 0.748
O -0.169 -2.093 -2.187
N -1.955 1.133 -1.185
C 0.675 0.032 0.727
C -0.273 1.234 0.912
H -1.194 0.942 1.416
C 2.075 0.504 0.332
O 0.284 2.261 -1.435
S -0.817 2.122 -0.532
C -1.106 -2.508 -1.294
C 0.767 -0.653 2.096
C 0.574 -1.144 -1.553
H 2.462 1.184 1.091

Structure: CC(C)(CS(N)(=O)=O)c1ccoc1